Distorted molecules: calculated positions (bohr) and forces (hartree/bohr, ±0.00018); atoms in the order of the SMILES, hydrogens last

N#CCCOCOCCN:

Energy above the relaxed shape: 0.0415 hartree

atom x y z Fx Fy Fz
N1 -3.052 0.605 -4.906 -0.0008 -0.0009 -0.0006
C2 -1.400 1.694 -3.981 0.0017 0.0017 0.0012
C3 0.665 3.070 -2.764 0.0040 0.0018 -0.0051
C4 -0.141 4.131 -0.201 -0.0123 0.0524 -0.0503
O5 -1.347 2.480 1.229 0.0554 -0.0879 0.0969
C6 1.002 1.085 2.879 -0.0244 -0.0099 -0.0214
O7 2.495 -0.541 1.440 -0.0146 0.0174 0.0074
C8 1.802 -3.153 1.486 -0.0027 -0.0047 0.0001
C9 -0.384 -3.853 -0.221 -0.0008 0.0014 -0.0006
N10 -2.807 -3.057 0.826 0.0015 -0.0006 0.0007
H11 1.237 4.619 -3.995 0.0011 -0.0004 -0.0008
H12 2.257 1.792 -2.528 0.0003 -0.0007 -0.0008
H13 -1.729 5.414 -0.447 0.0087 0.0213 -0.0173
H14 1.442 5.186 0.605 0.0003 -0.0037 0.0054
H15 2.265 2.546 3.609 -0.0107 0.0071 -0.0091
H16 0.073 0.073 4.411 -0.0072 0.0029 -0.0048
H17 1.359 -3.706 3.427 0.0002 0.0006 -0.0003
H18 3.497 -4.148 0.878 0.0002 0.0011 0.0000
H19 -0.393 -5.911 -0.350 0.0005 -0.0002 0.0001
H20 -0.012 -3.122 -2.124 0.0000 -0.0001 0.0001
H21 -2.992 -1.161 0.661 -0.0004 0.0013 -0.0009
H22 -4.223 -3.815 -0.207 0.0000 0.0001 0.0001

CC(=O)O/N=C\C(N)=O:

Energy above the relaxed shape: 0.0465 hartree

atom x y z Fx Fy Fz
C1 4.922 -0.540 -0.768 0.0179 0.0455 0.0341
C2 2.617 -1.798 -1.645 -0.0378 0.0344 0.0131
O3 2.445 -3.393 -3.172 -0.0052 -0.0185 -0.0096
O4 0.180 -0.776 -0.640 0.0494 -0.0327 -0.0283
N5 0.563 1.197 1.004 0.0470 -0.0159 -0.0088
C6 -1.460 1.999 1.832 -0.0731 -0.0002 -0.0230
C7 -4.317 1.305 1.184 0.0926 0.0857 0.1092
N8 -4.627 -0.526 -0.202 -0.0635 -0.1348 -0.1217
O9 -5.777 2.371 2.550 -0.0384 0.0226 0.0055
H10 5.012 1.633 -1.019 -0.0070 -0.0403 -0.0039
H11 6.546 -1.460 -1.503 0.0098 -0.0052 -0.0189
H12 5.236 -0.720 1.282 -0.0126 -0.0006 -0.0037
H13 -1.318 3.565 2.963 0.0008 0.0337 0.0314
H14 -6.484 -1.055 -0.664 0.0282 0.0093 0.0120
H15 -3.245 -1.489 -1.160 -0.0081 0.0169 0.0124

NCC[C@H](Cl)CO:

Energy above the relaxed shape: 0.2291 hartree

atom x y z Fx Fy Fz
N1 -0.200 3.487 -1.432 -0.1054 -0.0941 -0.0317
C2 1.519 1.345 -2.114 -0.2972 -0.0532 -0.2563
C3 0.421 -1.495 -1.964 -0.2232 0.2428 0.1831
C4 0.574 -2.499 0.988 -0.0634 0.0577 0.0010
Cl5 -0.729 -5.556 1.106 0.0107 -0.0085 -0.0012
C6 -1.240 -0.862 3.030 -0.0518 -0.1111 -0.0649
O7 -0.561 1.433 3.315 0.0443 0.0813 0.0671
H8 -2.127 3.337 -2.463 0.0707 0.0045 0.0370
H9 0.280 5.211 -1.567 0.0330 0.0537 -0.0142
H10 2.217 1.288 -3.988 0.0100 0.0175 -0.0216
H11 2.641 1.489 -1.059 0.3049 0.0308 0.2681
H12 -1.898 -1.250 -2.484 0.0693 -0.0215 0.0080
H13 1.368 -2.685 -2.563 0.1580 -0.1970 -0.1407
H14 2.429 -2.211 1.779 0.0116 -0.0147 -0.0030
H15 -3.330 -0.893 2.225 0.0336 -0.0125 0.0091
H16 -1.299 -2.137 4.762 0.0061 0.0260 -0.0138
H17 -0.228 2.504 1.909 -0.0111 -0.0016 -0.0260

C=C[C@H](S/C=C/C(=C)C)C1CCC1:

Energy above the relaxed shape: 0.0690 hartree

atom x y z Fx Fy Fz
C1 0.282 -5.033 -0.610 -0.1393 0.1975 0.0563
C2 1.292 -3.238 0.843 0.0266 0.0067 0.0353
C3 0.019 -0.889 1.924 0.0279 -0.0209 0.0116
S4 1.604 1.924 0.767 -0.0034 0.0021 0.0190
C5 1.097 1.546 -2.370 -0.0084 -0.0376 -0.0549
C6 1.020 3.446 -4.098 0.0002 -0.0063 0.0342
C7 0.748 3.166 -6.800 0.0145 -0.0294 0.0128
C8 0.744 5.211 -8.187 0.0069 0.0326 -0.0430
C9 0.658 0.521 -7.974 -0.0144 0.0334 0.0022
C10 0.122 -0.753 4.798 0.0036 -0.0006 0.0271
C11 -1.398 -2.760 6.404 -0.0198 0.0171 -0.0344
C12 -1.996 -0.693 8.290 -0.0701 0.0290 -0.0213
C13 -1.493 1.383 6.223 0.0184 -0.0245 -0.0167
H14 -1.741 -4.745 -1.191 0.0238 -0.0082 0.0021
H15 1.153 -6.420 -1.025 0.1113 -0.1836 -0.0587
H16 3.261 -3.461 1.665 -0.0220 0.0003 -0.0168
H17 -1.933 -1.019 1.573 -0.0281 0.0094 -0.0183
H18 0.910 -0.552 -3.054 0.0044 0.0421 0.0141
H19 1.165 5.348 -3.281 -0.0010 -0.0039 -0.0103
H20 0.681 5.038 -10.235 -0.0021 0.0004 0.0024
H21 1.082 7.126 -7.540 -0.0058 -0.0042 0.0077
H22 0.587 0.697 -10.078 -0.0003 -0.0068 0.0207
H23 -1.068 -0.226 -7.154 -0.0028 -0.0140 -0.0089
H24 2.239 -0.566 -7.299 0.0061 -0.0061 -0.0025
H25 2.081 -0.692 5.587 -0.0109 0.0003 -0.0114
H26 -3.094 -3.440 5.289 0.0168 0.0089 0.0147
H27 -0.427 -4.323 7.141 0.0151 -0.0236 0.0053
H28 -0.626 -0.488 9.670 0.0238 -0.0020 0.0320
H29 -4.031 -0.618 9.111 0.0380 -0.0041 -0.0086
H30 -0.444 3.119 6.621 -0.0051 -0.0041 0.0056
H31 -3.134 1.819 5.067 -0.0037 0.0003 0.0028